Bonds broken and formed, calculated (isolated molecules, 298.15 K, bond dissociation enthalpies in kcal/mol, ±0.6 kcal/mol):

CC(=O)Nc1ccc(C=O)cc1 + ammonia, N -> Nc1ccc(C=O)cc1 + acetamide, CC(N)=O
Broken: C-N in CC(=O)Nc1ccc(C=O)cc1 110.7, N-H in ammonia, N 107.2
Formed: C-N in Nc1ccc(C=O)cc1 106.1, N-H in acetamide, CC(N)=O 111.6
ΔH = 217.9 - 217.7 = 0.2 kcal/mol

CCC(Br)c1ccc([N+](=O)[O-])cc1 + hydrogen chloride, Cl -> CCC(Cl)c1ccc([N+](=O)[O-])cc1 + hydrogen bromide, Br
Broken: C-Br in CCC(Br)c1ccc([N+](=O)[O-])cc1 57.7, Cl-H in hydrogen chloride, Cl 103.0
Formed: C-Cl in CCC(Cl)c1ccc([N+](=O)[O-])cc1 71.4, Br-H in hydrogen bromide, Br 87.2
ΔH = 160.7 - 158.6 = 2.1 kcal/mol